Computed bonds broken and formed (isolated molecules, 298.15 K, bond dissociation enthalpies in kJ/mol, from a machine-learned potential, ±2 kJ/mol):

COCC(=O)NCCO + OO -> COO + O=C(CO)NCCO
Broken: O-C in COCC(=O)NCCO 348.5, O-O in OO 209.5
Formed: O-O in COO 184.3, C-O in O=C(CO)NCCO 383.3
ΔH = 558.0 - 567.6 = -9.6 kJ/mol